## Conformers of C#CC[C@@H]1C(=O)NC(=O)[C@H]1N, calculated (isolated molecules, atoms numbered as in the SMILES, hydrogens last, from a machine-learned potential, ±0.4 kJ/mol)

conformer  shape                                   ΔE (kJ/mol)
1          C2-C3-C4-C5 179°; C8-C10-N11-H18 -48°   0.0
2          C2-C3-C4-C5 63°; C8-C10-N11-H18 53°     0.3
3          C2-C3-C4-C5 -178°; C8-C10-N11-H18 -58°  9.1
4          C2-C3-C4-C5 -76°; C8-C10-N11-H18 -61°   11.7
5          C2-C3-C4-C5 -180°; C8-C10-N11-H18 56°   12.2